**Calculated conformers (isolated molecules, atoms numbered as in the SMILES, hydrogens last, ±0.4 kJ/mol)**

CC(=O)Oc1ccnc(N(C)C)n1:

| conformer | shape | relative energy (kJ/mol) |
| --- | --- | --- |
| 1 | C1-C2-O4-C5 -174°; C2-O4-C5-C6 -107°; N8-C9-N10-C11 13° | 0.0 |
| 2 | C1-C2-O4-C5 172°; C2-O4-C5-C6 115°; N8-C9-N10-C11 -168° | 0.1 |
| 3 | C1-C2-O4-C5 177°; C2-O4-C5-C6 -50°; N8-C9-N10-C11 -168° | 0.7 |
| 4 | C1-C2-O4-C5 -34°; C2-O4-C5-C6 147°; N8-C9-N10-C11 12° | 9.1 |

CC(C)/C(=N/c1cocn1)c1ccccc1:

| conformer | shape | relative energy (kJ/mol) |
| --- | --- | --- |
| 1 | C1-C2-C4-N5 -108°; C4-N5-C6-C7 -144°; C2-C4-C11-C12 -121° | 0.0 |
| 2 | C1-C2-C4-N5 -13°; C4-N5-C6-C7 -71°; C2-C4-C11-C12 -55° | 1.0 |
| 3 | C1-C2-C4-N5 -116°; C4-N5-C6-C7 -146°; C2-C4-C11-C12 77° | 5.0 |

CC(C)/C(=N\c1cocn1)c1ccccc1:

| conformer | shape | relative energy (kJ/mol) |
| --- | --- | --- |
| 1 | C1-C2-C4-N5 94°; C4-N5-C6-C7 160°; C2-C4-C11-C12 -142° | 0.0 |
| 2 | C1-C2-C4-N5 135°; C4-N5-C6-C7 -151°; C2-C4-C11-C12 -34° | 0.2 |
| 3 | C1-C2-C4-N5 -88°; C4-N5-C6-C7 -138°; C2-C4-C11-C12 159° | 4.6 |
| 4 | C1-C2-C4-N5 144°; C4-N5-C6-C7 127°; C2-C4-C11-C12 -36° | 5.4 |
| 5 | C1-C2-C4-N5 -91°; C4-N5-C6-C7 -130°; C2-C4-C11-C12 -142° | 6.4 |

C[C@H]1CCC[C@H](C)O1:

| conformer | shape | relative energy (kJ/mol) |
| --- | --- | --- |
| 1 | C1 on C2 axial; C7 on C6 equatorial | 0.0 |
| 2 | differs in other angles | 13.2 |
| 3 | differs in other angles | 15.0 |